Acidities, computed (isolated molecules, 298.15 K, from a machine-learned potential, ±2 kJ/mol)

CSc1ncc(O)cn1

| ion formed | atom | deprotonation enthalpy (kJ/mol) |
| --- | --- | --- |
| CSc1ncc([O-])cn1 | O | 1403 |

CN(C)C=CCC(N)=O

| ion formed | atom | deprotonation enthalpy (kJ/mol) |
| --- | --- | --- |
| CN(C)C=CCC([NH-])=O | N | 1514 |
| CN(C)C=C[CH-]C(N)=O | C | 1531 |

CCC(C)CN

| ion formed | atom | deprotonation enthalpy (kJ/mol) |
| --- | --- | --- |
| CCC(C)C[NH-] | N | 1654 |

N#CCCCC(N)=O

| ion formed | atom | deprotonation enthalpy (kJ/mol) |
| --- | --- | --- |
| N#CCCCC([NH-])=O | N | 1473 |
| N#CCC[CH-]C(N)=O | C | 1521 |
| N#C[CH-]CCC(N)=O | C | 1526 |